Geometry (computed, gas phase, Å, at the energy minimum):

17
C7H5NO4
O 2.607 2.042 -1.660
C 0.334 -0.803 -1.305
O -1.949 -0.039 2.783
C 2.041 0.891 -2.025
O -2.490 -1.890 1.638
H -1.171 -2.134 -0.508
O 2.326 0.305 -3.032
H 0.561 -1.360 -2.201
H -2.620 -0.415 3.367
N 0.801 1.150 0.021
C -0.608 -1.221 -0.380
C -0.105 0.742 0.909
C 1.006 0.386 -1.055
H 2.196 2.294 -0.815
H -0.260 1.370 1.774
C -1.839 -0.884 1.742
C -0.831 -0.436 0.747
SMILES: O=C(O)c1ccc(C(=O)O)nc1

17
C7H4F3NO2
O 2.375 2.344 1.141
F -3.174 -1.707 -0.702
C 1.921 1.269 1.434
F -2.530 -0.849 -2.570
O 2.323 0.570 2.510
H 3.001 1.104 2.943
C -0.597 0.509 -1.228
N -0.597 -1.303 0.360
C -1.044 -0.714 -0.747
C 0.346 -0.665 1.049
H 0.786 2.119 -0.813
H 0.703 -1.150 1.946
C -2.111 -1.499 -1.477
C 0.867 0.569 0.658
H -1.003 0.927 -2.135
C 0.386 1.164 -0.501
F -1.654 -2.687 -1.868
SMILES: O=C(O)c1ccc(C(F)(F)F)nc1